# Bond dissociation enthalpies, calculated (isolated molecules, 298.15 K, from a machine-learned potential, ±0.5 kcal/mol)

## CN(C)c1ccc(C2CC2)cn1

{"bond": "C-N", "radicals_formed": "[CH3] + C[N]c1ccc(C2CC2)cn1", "bond_dissociation_enthalpy_kcal_per_mol": 73.6}
{"bond": "C-H", "radicals_formed": "[CH2]N(C)c1ccc(C2CC2)cn1 + [H]", "bond_dissociation_enthalpy_kcal_per_mol": 90.6}
{"bond": "C-N", "radicals_formed": "C[N]C + [c]1ccc(C2CC2)cn1", "bond_dissociation_enthalpy_kcal_per_mol": 95.5}
{"bond": "C-H", "radicals_formed": "CN(C)c1ccc([C]2CC2)cn1 + [H]", "bond_dissociation_enthalpy_kcal_per_mol": 97.1}
{"bond": "C-H", "radicals_formed": "CN(C)c1ccc(C2CC2)[c]n1 + [H]", "bond_dissociation_enthalpy_kcal_per_mol": 106.6}
{"bond": "C-H", "radicals_formed": "CN(C)c1ccc(C2[CH]C2)cn1 + [H]", "bond_dissociation_enthalpy_kcal_per_mol": 108.0}
{"bond": "C-H", "radicals_formed": "CN(C)c1[c]cc(C2CC2)cn1 + [H]", "bond_dissociation_enthalpy_kcal_per_mol": 110.9}
{"bond": "C-H", "radicals_formed": "CN(C)c1c[c]c(C2CC2)cn1 + [H]", "bond_dissociation_enthalpy_kcal_per_mol": 111.2}
{"bond": "C-C", "radicals_formed": "CN(C)c1cc[c]cn1 + [CH]1CC1", "bond_dissociation_enthalpy_kcal_per_mol": 113.9}

## CN(C)c1ccc(C2CC2)nc1

{"bond": "C-N", "radicals_formed": "[CH3] + C[N]c1ccc(C2CC2)nc1", "bond_dissociation_enthalpy_kcal_per_mol": 68.4}
{"bond": "C-H", "radicals_formed": "[CH2]N(C)c1ccc(C2CC2)nc1 + [H]", "bond_dissociation_enthalpy_kcal_per_mol": 88.4}
{"bond": "C-N", "radicals_formed": "C[N]C + [c]1ccc(C2CC2)nc1", "bond_dissociation_enthalpy_kcal_per_mol": 92.8}
{"bond": "C-H", "radicals_formed": "CN(C)c1ccc([C]2CC2)nc1 + [H]", "bond_dissociation_enthalpy_kcal_per_mol": 98.3}
{"bond": "C-H", "radicals_formed": "CN(C)c1[c]nc(C2CC2)cc1 + [H]", "bond_dissociation_enthalpy_kcal_per_mol": 102.5}
{"bond": "C-H", "radicals_formed": "CN(C)c1ccc(C2[CH]C2)nc1 + [H]", "bond_dissociation_enthalpy_kcal_per_mol": 108.1}
{"bond": "C-C", "radicals_formed": "CN(C)c1cc[c]nc1 + [CH]1CC1", "bond_dissociation_enthalpy_kcal_per_mol": 109.4}
{"bond": "C-H", "radicals_formed": "CN(C)c1[c]cc(C2CC2)nc1 + [H]", "bond_dissociation_enthalpy_kcal_per_mol": 110.6}
{"bond": "C-H", "radicals_formed": "CN(C)c1c[c]c(C2CC2)nc1 + [H]", "bond_dissociation_enthalpy_kcal_per_mol": 111.4}

## CN(C)c1ccc(C=O)cn1

{"bond": "C-N", "radicals_formed": "[CH3] + C[N]c1ccc(C=O)cn1", "bond_dissociation_enthalpy_kcal_per_mol": 76.4}
{"bond": "C-H", "radicals_formed": "CN(C)c1ccc([C]=O)cn1 + [H]", "bond_dissociation_enthalpy_kcal_per_mol": 90.7}
{"bond": "C-H", "radicals_formed": "[CH2]N(C)c1ccc(C=O)cn1 + [H]", "bond_dissociation_enthalpy_kcal_per_mol": 90.8}
{"bond": "C-N", "radicals_formed": "C[N]C + O=Cc1cc[c]nc1", "bond_dissociation_enthalpy_kcal_per_mol": 99.1}
{"bond": "C-C", "radicals_formed": "CN(C)c1cc[c]cn1 + [CH]=O", "bond_dissociation_enthalpy_kcal_per_mol": 102.9}
{"bond": "C-H", "radicals_formed": "CN(C)c1ccc(C=O)[c]n1 + [H]", "bond_dissociation_enthalpy_kcal_per_mol": 106.6}
{"bond": "C-H", "radicals_formed": "CN(C)c1[c]cc(C=O)cn1 + [H]", "bond_dissociation_enthalpy_kcal_per_mol": 111.2}
{"bond": "C-H", "radicals_formed": "CN(C)c1c[c]c(C=O)cn1 + [H]", "bond_dissociation_enthalpy_kcal_per_mol": 113.2}

## CN(C)c1ccc(CO)cn1

{"bond": "C-N", "radicals_formed": "[CH3] + C[N]c1ccc(CO)cn1", "bond_dissociation_enthalpy_kcal_per_mol": 74.0}
{"bond": "C-O", "radicals_formed": "[CH2]c1ccc(N(C)C)nc1 + [OH]", "bond_dissociation_enthalpy_kcal_per_mol": 81.1}
{"bond": "C-H", "radicals_formed": "CN(C)c1ccc([CH]O)cn1 + [H]", "bond_dissociation_enthalpy_kcal_per_mol": 84.6}
{"bond": "C-H", "radicals_formed": "[CH2]N(C)c1ccc(CO)cn1 + [H]", "bond_dissociation_enthalpy_kcal_per_mol": 91.9}
{"bond": "C-N", "radicals_formed": "C[N]C + OCc1cc[c]nc1", "bond_dissociation_enthalpy_kcal_per_mol": 96.4}
{"bond": "C-C", "radicals_formed": "CN(C)c1cc[c]cn1 + [CH2]O", "bond_dissociation_enthalpy_kcal_per_mol": 101.3}
{"bond": "O-H", "radicals_formed": "CN(C)c1ccc(C[O])cn1 + [H]", "bond_dissociation_enthalpy_kcal_per_mol": 105.6}
{"bond": "C-H", "radicals_formed": "CN(C)c1ccc(CO)[c]n1 + [H]", "bond_dissociation_enthalpy_kcal_per_mol": 106.6}
{"bond": "C-H", "radicals_formed": "CN(C)c1[c]cc(CO)cn1 + [H]", "bond_dissociation_enthalpy_kcal_per_mol": 111.0}
{"bond": "C-H", "radicals_formed": "CN(C)c1c[c]c(CO)cn1 + [H]", "bond_dissociation_enthalpy_kcal_per_mol": 112.3}

## CN(C)c1ccc(Cc2ccccc2)cn1

{"bond": "C-N", "radicals_formed": "[CH3] + C[N]c1ccc(Cc2ccccc2)cn1", "bond_dissociation_enthalpy_kcal_per_mol": 73.1}
{"bond": "C-H", "radicals_formed": "CN(C)c1ccc([CH]c2ccccc2)cn1 + [H]", "bond_dissociation_enthalpy_kcal_per_mol": 82.0}
{"bond": "C-C", "radicals_formed": "[CH2]c1ccc(N(C)C)nc1 + [c]1ccccc1", "bond_dissociation_enthalpy_kcal_per_mol": 89.9}
{"bond": "C-H", "radicals_formed": "[CH2]N(C)c1ccc(Cc2ccccc2)cn1 + [H]", "bond_dissociation_enthalpy_kcal_per_mol": 90.4}
{"bond": "C-C", "radicals_formed": "CN(C)c1cc[c]cn1 + [CH2]c1ccccc1", "bond_dissociation_enthalpy_kcal_per_mol": 92.5}
{"bond": "C-N", "radicals_formed": "C[N]C + [c]1ccc(Cc2ccccc2)cn1", "bond_dissociation_enthalpy_kcal_per_mol": 95.8}
{"bond": "C-H", "radicals_formed": "CN(C)c1ccc(Cc2ccccc2)[c]n1 + [H]", "bond_dissociation_enthalpy_kcal_per_mol": 106.6}
{"bond": "C-H", "radicals_formed": "CN(C)c1[c]cc(Cc2ccccc2)cn1 + [H]", "bond_dissociation_enthalpy_kcal_per_mol": 110.8}
{"bond": "C-H", "radicals_formed": "CN(C)c1c[c]c(Cc2ccccc2)cn1 + [H]", "bond_dissociation_enthalpy_kcal_per_mol": 112.0}
{"bond": "C-H", "radicals_formed": "CN(C)c1ccc(Cc2c[c]ccc2)cn1 + [H]", "bond_dissociation_enthalpy_kcal_per_mol": 112.4}
{"bond": "C-H", "radicals_formed": "CN(C)c1ccc(Cc2[c]cccc2)cn1 + [H]", "bond_dissociation_enthalpy_kcal_per_mol": 112.5}
{"bond": "C-H", "radicals_formed": "CN(C)c1ccc(Cc2cc[c]cc2)cn1 + [H]", "bond_dissociation_enthalpy_kcal_per_mol": 112.8}

## CN(C)c1ccc(Cc2ccccc2)nc1

{"bond": "C-N", "radicals_formed": "[CH3] + C[N]c1ccc(Cc2ccccc2)nc1", "bond_dissociation_enthalpy_kcal_per_mol": 69.2}
{"bond": "C-H", "radicals_formed": "CN(C)c1ccc([CH]c2ccccc2)nc1 + [H]", "bond_dissociation_enthalpy_kcal_per_mol": 80.7}
{"bond": "C-C", "radicals_formed": "CN(C)c1cc[c]nc1 + [CH2]c1ccccc1", "bond_dissociation_enthalpy_kcal_per_mol": 88.0}
{"bond": "C-H", "radicals_formed": "[CH2]N(C)c1ccc(Cc2ccccc2)nc1 + [H]", "bond_dissociation_enthalpy_kcal_per_mol": 90.2}
{"bond": "C-C", "radicals_formed": "[CH2]c1ccc(N(C)C)cn1 + [c]1ccccc1", "bond_dissociation_enthalpy_kcal_per_mol": 90.5}
{"bond": "C-N", "radicals_formed": "C[N]C + [c]1ccc(Cc2ccccc2)nc1", "bond_dissociation_enthalpy_kcal_per_mol": 94.8}
{"bond": "C-H", "radicals_formed": "CN(C)c1[c]nc(Cc2ccccc2)cc1 + [H]", "bond_dissociation_enthalpy_kcal_per_mol": 104.4}
{"bond": "C-H", "radicals_formed": "CN(C)c1[c]cc(Cc2ccccc2)nc1 + [H]", "bond_dissociation_enthalpy_kcal_per_mol": 110.6}
{"bond": "C-H", "radicals_formed": "CN(C)c1c[c]c(Cc2ccccc2)nc1 + [H]", "bond_dissociation_enthalpy_kcal_per_mol": 112.3}
{"bond": "C-H", "radicals_formed": "CN(C)c1ccc(Cc2c[c]ccc2)nc1 + [H]", "bond_dissociation_enthalpy_kcal_per_mol": 112.3}
{"bond": "C-H", "radicals_formed": "CN(C)c1ccc(Cc2[c]cccc2)nc1 + [H]", "bond_dissociation_enthalpy_kcal_per_mol": 112.4}
{"bond": "C-H", "radicals_formed": "CN(C)c1ccc(Cc2cc[c]cc2)nc1 + [H]", "bond_dissociation_enthalpy_kcal_per_mol": 112.7}

## CN(C)c1ccc(Cl)cn1

{"bond": "C-N", "radicals_formed": "[CH3] + C[N]c1ccc(Cl)cn1", "bond_dissociation_enthalpy_kcal_per_mol": 73.5}
{"bond": "C-H", "radicals_formed": "[CH2]N(C)c1ccc(Cl)cn1 + [H]", "bond_dissociation_enthalpy_kcal_per_mol": 90.8}
{"bond": "C-N", "radicals_formed": "C[N]C + Clc1cc[c]nc1", "bond_dissociation_enthalpy_kcal_per_mol": 96.8}
{"bond": "C-Cl", "radicals_formed": "CN(C)c1cc[c]cn1 + [Cl]", "bond_dissociation_enthalpy_kcal_per_mol": 97.8}
{"bond": "C-H", "radicals_formed": "CN(C)c1ccc(Cl)[c]n1 + [H]", "bond_dissociation_enthalpy_kcal_per_mol": 107.9}
{"bond": "C-H", "radicals_formed": "CN(C)c1[c]cc(Cl)cn1 + [H]", "bond_dissociation_enthalpy_kcal_per_mol": 111.1}
{"bond": "C-H", "radicals_formed": "CN(C)c1c[c]c(Cl)cn1 + [H]", "bond_dissociation_enthalpy_kcal_per_mol": 113.5}

## CN(C)c1ccc(Cl)nc1

{"bond": "C-N", "radicals_formed": "[CH3] + C[N]c1ccc(Cl)nc1", "bond_dissociation_enthalpy_kcal_per_mol": 70.0}
{"bond": "C-H", "radicals_formed": "[CH2]N(C)c1ccc(Cl)nc1 + [H]", "bond_dissociation_enthalpy_kcal_per_mol": 90.4}
{"bond": "C-Cl", "radicals_formed": "CN(C)c1cc[c]nc1 + [Cl]", "bond_dissociation_enthalpy_kcal_per_mol": 93.9}
{"bond": "C-N", "radicals_formed": "C[N]C + Clc1cc[c]cn1", "bond_dissociation_enthalpy_kcal_per_mol": 95.7}
{"bond": "C-H", "radicals_formed": "CN(C)c1[c]nc(Cl)cc1 + [H]", "bond_dissociation_enthalpy_kcal_per_mol": 105.6}
{"bond": "C-H", "radicals_formed": "CN(C)c1[c]cc(Cl)nc1 + [H]", "bond_dissociation_enthalpy_kcal_per_mol": 111.2}
{"bond": "C-H", "radicals_formed": "CN(C)c1c[c]c(Cl)nc1 + [H]", "bond_dissociation_enthalpy_kcal_per_mol": 113.8}